Calculated bond lengths and angles (isolated molecules, atoms numbered as in the SMILES, hydrogens last)

**CO[C@@]1(C#N)C[C@H](S(C)(=O)=O)CCS1**

| bond | length (Å) |
| --- | --- |
| C1-O2 | 1.425 |
| O2-C3 | 1.402 |
| C3-C4 | 1.479 |
| C4#N5 | 1.156 |
| C3-C6 | 1.531 |
| C6-C7 | 1.523 |
| C7-S8 | 1.792 |
| S8-C9 | 1.767 |
| S8=O10 | 1.435 |
| S8=O11 | 1.435 |
| C7-C12 | 1.528 |
| C12-C13 | 1.520 |
| C13-S14 | 1.809 |
| S14-C3 | 1.830 |

| angle | value (degrees) |
| --- | --- |
| C1-O2-C3 | 115.6 |
| O2-C3-C4 | 111.0 |
| O2-C3-C6 | 106.2 |
| O2-C3-S14 | 113.7 |
| C4-C3-C6 | 108.9 |
| C4-C3-S14 | 105.5 |
| C6-C3-S14 | 111.5 |
| C3-C4-N5 | 178.5 |
| C3-C6-C7 | 111.4 |
| C6-C7-S8 | 110.6 |
| C6-C7-C12 | 112.9 |
| S8-C7-C12 | 107.3 |
| C7-S8-C9 | 104.8 |
| C7-S8-O10 | 107.2 |

**CO[C@@]1(C#N)CC[C@@H](C(F)(F)F)O1**

| bond | length (Å) |
| --- | --- |
| C1-O2 | 1.427 |
| O2-C3 | 1.386 |
| C3-C4 | 1.484 |
| C4#N5 | 1.155 |
| C3-C6 | 1.521 |
| C6-C7 | 1.526 |
| C7-C8 | 1.528 |
| C8-C9 | 1.515 |
| C9-F10 | 1.332 |
| C9-F11 | 1.333 |
| C9-F12 | 1.339 |
| C8-O13 | 1.425 |
| O13-C3 | 1.414 |

| angle | value (degrees) |
| --- | --- |
| C1-O2-C3 | 114.5 |
| O2-C3-C4 | 110.9 |
| O2-C3-C6 | 107.7 |
| O2-C3-O13 | 112.7 |
| C4-C3-C6 | 113.8 |
| C4-C3-O13 | 106.5 |
| C6-C3-O13 | 105.2 |
| C3-C4-N5 | 177.3 |
| C3-C6-C7 | 100.8 |
| C6-C7-C8 | 101.9 |
| C7-C8-C9 | 113.3 |
| C7-C8-O13 | 107.2 |
| C9-C8-O13 | 108.9 |
| C8-C9-F10 | 111.5 |

**CO[C@@]1(C#N)CC[C@H](C(F)(F)F)O1**

| bond | length (Å) |
| --- | --- |
| C1-O2 | 1.427 |
| O2-C3 | 1.390 |
| C3-C4 | 1.483 |
| C4#N5 | 1.155 |
| C3-C6 | 1.520 |
| C6-C7 | 1.526 |
| C7-C8 | 1.530 |
| C8-C9 | 1.517 |
| C9-F10 | 1.339 |
| C9-F11 | 1.329 |
| C9-F12 | 1.336 |
| C8-O13 | 1.425 |
| O13-C3 | 1.413 |

| angle | value (degrees) |
| --- | --- |
| C1-O2-C3 | 114.4 |
| O2-C3-C4 | 110.8 |
| O2-C3-C6 | 107.7 |
| O2-C3-O13 | 112.0 |
| C4-C3-C6 | 113.7 |
| C4-C3-O13 | 106.8 |
| C6-C3-O13 | 105.7 |
| C3-C4-N5 | 177.3 |
| C3-C6-C7 | 101.0 |
| C6-C7-C8 | 102.7 |
| C7-C8-C9 | 112.6 |
| C7-C8-O13 | 107.2 |
| C9-C8-O13 | 107.5 |
| C8-C9-F10 | 109.7 |

**CO[C@@]1(C#N)CCCCC[C@@H]1N(CN)C(=O)N[C@H]1CCCNC1**

| bond | length (Å) |
| --- | --- |
| C1-O2 | 1.420 |
| O2-C3 | 1.420 |
| C3-C4 | 1.481 |
| C4#N5 | 1.157 |
| C3-C6 | 1.536 |
| C6-C7 | 1.523 |
| C7-C8 | 1.524 |
| C8-C9 | 1.526 |
| C9-C10 | 1.531 |
| C10-C11 | 1.535 |
| C11-N12 | 1.449 |
| N12-C13 | 1.450 |
| C13-N14 | 1.457 |
| N12-C15 | 1.375 |
| C15=O16 | 1.224 |
| C15-N17 | 1.380 |
| N17-C18 | 1.455 |
| C18-C19 | 1.522 |
| C19-C20 | 1.525 |
| C20-C21 | 1.520 |
| C21-N22 | 1.456 |
| N22-C23 | 1.454 |
| C11-C3 | 1.564 |
| C23-C18 | 1.526 |

| angle | value (degrees) |
| --- | --- |
| C1-O2-C3 | 117.1 |
| O2-C3-C4 | 109.6 |
| O2-C3-C6 | 108.9 |
| O2-C3-C11 | 105.1 |
| C4-C3-C6 | 111.0 |
| C4-C3-C11 | 110.9 |
| C6-C3-C11 | 111.3 |
| C3-C4-N5 | 179.4 |
| C3-C6-C7 | 118.6 |
| C6-C7-C8 | 115.8 |
| C7-C8-C9 | 112.1 |
| C8-C9-C10 | 116.5 |
| C9-C10-C11 | 118.5 |
| C10-C11-N12 | 109.5 |